## Proton affinities of C=CCC(C)(N)O (computed, gas phase, 298.15 K, ±0.4 kcal/mol)

| ion formed | atom | proton affinity (kcal/mol) |
| --- | --- | --- |
| C=CCC(C)([NH3+])O | N | 219.7 |